Effects of one substituent (computed, gas phase, 298.15 K, machine-learned potential, ±3 kJ/mol)

Bond dissociation enthalpy

{"substituent": "amino", "molecule": "Nc1cccc2ccc(C(=O)O)cc12", "product": "Nc1cccc2c[c]c(C(=O)O)cc12 + [H]", "bond_dissociation_enthalpy_kj_per_mol": 477.1}
{"substituent": "mercapto", "molecule": "O=C(O)c1ccc2cccc(S)c2c1", "product": "O=C(O)c1[c]cc2cccc(S)c2c1 + [H]", "bond_dissociation_enthalpy_kj_per_mol": 477.5}
{"substituent": "dimethylamino", "molecule": "CN(C)c1cccc2ccc(C(=O)O)cc12", "product": "CN(C)c1cccc2c[c]c(C(=O)O)cc12 + [H]", "bond_dissociation_enthalpy_kj_per_mol": 477.5}
{"substituent": "ethyl", "molecule": "CCc1cccc2ccc(C(=O)O)cc12", "product": "CCc1cccc2c[c]c(C(=O)O)cc12 + [H]", "bond_dissociation_enthalpy_kj_per_mol": 477.5}
{"substituent": "tert-butyl", "molecule": "CC(C)(C)c1cccc2ccc(C(=O)O)cc12", "product": "CC(C)(C)c1cccc2c[c]c(C(=O)O)cc12 + [H]", "bond_dissociation_enthalpy_kj_per_mol": 477.6}
{"substituent": "aminomethyl", "molecule": "NCc1cccc2ccc(C(=O)O)cc12", "product": "NCc1cccc2c[c]c(C(=O)O)cc12 + [H]", "bond_dissociation_enthalpy_kj_per_mol": 477.7}
{"substituent": "methoxy", "molecule": "COc1cccc2ccc(C(=O)O)cc12", "product": "COc1cccc2c[c]c(C(=O)O)cc12 + [H]", "bond_dissociation_enthalpy_kj_per_mol": 477.8}
{"substituent": "vinyl", "molecule": "C=Cc1cccc2ccc(C(=O)O)cc12", "product": "C=Cc1cccc2c[c]c(C(=O)O)cc12 + [H]", "bond_dissociation_enthalpy_kj_per_mol": 477.8}
{"substituent": "acetoxy", "molecule": "CC(=O)Oc1cccc2ccc(C(=O)O)cc12", "product": "CC(=O)Oc1cccc2c[c]c(C(=O)O)cc12 + [H]", "bond_dissociation_enthalpy_kj_per_mol": 478.5}
{"substituent": "ethynyl", "molecule": "C#Cc1cccc2ccc(C(=O)O)cc12", "product": "C#Cc1cccc2c[c]c(C(=O)O)cc12 + [H]", "bond_dissociation_enthalpy_kj_per_mol": 478.6}
{"substituent": "hydroxymethyl", "molecule": "O=C(O)c1ccc2cccc(CO)c2c1", "product": "O=C(O)c1[c]cc2cccc(CO)c2c1 + [H]", "bond_dissociation_enthalpy_kj_per_mol": 478.8}
{"substituent": "chloro", "molecule": "O=C(O)c1ccc2cccc(Cl)c2c1", "product": "O=C(O)c1[c]cc2cccc(Cl)c2c1 + [H]", "bond_dissociation_enthalpy_kj_per_mol": 479.4}
{"substituent": "carbamoyl", "molecule": "NC(=O)c1cccc2ccc(C(=O)O)cc12", "product": "NC(=O)c1cccc2c[c]c(C(=O)O)cc12 + [H]", "bond_dissociation_enthalpy_kj_per_mol": 479.5}
{"substituent": "methoxycarbonyl", "molecule": "COC(=O)c1cccc2ccc(C(=O)O)cc12", "product": "COC(=O)c1cccc2c[c]c(C(=O)O)cc12 + [H]", "bond_dissociation_enthalpy_kj_per_mol": 479.6}
{"substituent": "trifluoromethyl", "molecule": "O=C(O)c1ccc2cccc(C(F)(F)F)c2c1", "product": "O=C(O)c1[c]cc2cccc(C(F)(F)F)c2c1 + [H]", "bond_dissociation_enthalpy_kj_per_mol": 479.9}
{"substituent": "formyl", "molecule": "O=Cc1cccc2ccc(C(=O)O)cc12", "product": "O=Cc1cccc2c[c]c(C(=O)O)cc12 + [H]", "bond_dissociation_enthalpy_kj_per_mol": 480.0}
{"substituent": "carboxy", "molecule": "O=C(O)c1ccc2cccc(C(=O)O)c2c1", "product": "O=C(O)c1[c]cc2cccc(C(=O)O)c2c1 + [H]", "bond_dissociation_enthalpy_kj_per_mol": 480.1}
{"substituent": "methylsulfonyl", "molecule": "CS(=O)(=O)c1cccc2ccc(C(=O)O)cc12", "product": "CS(=O)(=O)c1cccc2c[c]c(C(=O)O)cc12 + [H]", "bond_dissociation_enthalpy_kj_per_mol": 480.2}
{"substituent": "cyano", "molecule": "N#Cc1cccc2ccc(C(=O)O)cc12", "product": "N#Cc1cccc2c[c]c(C(=O)O)cc12 + [H]", "bond_dissociation_enthalpy_kj_per_mol": 480.7}
{"substituent": "nitro", "molecule": "O=C(O)c1ccc2cccc([N+](=O)[O-])c2c1", "product": "O=C(O)c1[c]cc2cccc([N+](=O)[O-])c2c1 + [H]", "bond_dissociation_enthalpy_kj_per_mol": 480.8}

{"substituent": "tert-butyl", "molecule": "CC(C)(C)N1CCN(C(F)(F)F)CC1", "product": "CC(C)(C)N1[CH]CN(C(F)(F)F)CC1 + [H]", "bond_dissociation_enthalpy_kj_per_mol": 386.7}
{"substituent": "H", "molecule": "FC(F)(F)N1CCNCC1", "product": "FC(F)(F)N1C[CH]NCC1 + [H]", "bond_dissociation_enthalpy_kj_per_mol": 390.3}
{"substituent": "dimethylamino", "molecule": "CN(C)N1CCN(C(F)(F)F)CC1", "product": "CN(C)N1[CH]CN(C(F)(F)F)CC1 + [H]", "bond_dissociation_enthalpy_kj_per_mol": 390.9}
{"substituent": "methyl", "molecule": "CN1CCN(C(F)(F)F)CC1", "product": "CN1[CH]CN(C(F)(F)F)CC1 + [H]", "bond_dissociation_enthalpy_kj_per_mol": 391.0}
{"substituent": "isopropyl", "molecule": "CC(C)N1CCN(C(F)(F)F)CC1", "product": "CC(C)N1[CH]CN(C(F)(F)F)CC1 + [H]", "bond_dissociation_enthalpy_kj_per_mol": 392.9}
{"substituent": "amino", "molecule": "NN1CCN(C(F)(F)F)CC1", "product": "NN1[CH]CN(C(F)(F)F)CC1 + [H]", "bond_dissociation_enthalpy_kj_per_mol": 395.1}
{"substituent": "hydroxymethyl", "molecule": "OCN1CCN(C(F)(F)F)CC1", "product": "OCN1[CH]CN(C(F)(F)F)CC1 + [H]", "bond_dissociation_enthalpy_kj_per_mol": 395.1}
{"substituent": "carbamoyl", "molecule": "NC(=O)N1CCN(C(F)(F)F)CC1", "product": "NC(=O)N1[CH]CN(C(F)(F)F)CC1 + [H]", "bond_dissociation_enthalpy_kj_per_mol": 395.8}
{"substituent": "methoxycarbonyl", "molecule": "COC(=O)N1CCN(C(F)(F)F)CC1", "product": "COC(=O)N1[CH]CN(C(F)(F)F)CC1 + [H]", "bond_dissociation_enthalpy_kj_per_mol": 395.9}
{"substituent": "nitro", "molecule": "O=[N+]([O-])N1CCN(C(F)(F)F)CC1", "product": "O=[N+]([O-])N1[CH]CN(C(F)(F)F)CC1 + [H]", "bond_dissociation_enthalpy_kj_per_mol": 396.9}
{"substituent": "ethynyl", "molecule": "C#CN1CCN(C(F)(F)F)CC1", "product": "C#CN1[CH]CN(C(F)(F)F)CC1 + [H]", "bond_dissociation_enthalpy_kj_per_mol": 397.0}
{"substituent": "carboxy", "molecule": "O=C(O)N1CCN(C(F)(F)F)CC1", "product": "O=C(O)N1[CH]CN(C(F)(F)F)CC1 + [H]", "bond_dissociation_enthalpy_kj_per_mol": 397.3}
{"substituent": "formyl", "molecule": "O=CN1CCN(C(F)(F)F)CC1", "product": "O=CN1[CH]CN(C(F)(F)F)CC1 + [H]", "bond_dissociation_enthalpy_kj_per_mol": 397.4}
{"substituent": "mercapto", "molecule": "FC(F)(F)N1CCN(S)CC1", "product": "FC(F)(F)N1C[CH]N(S)CC1 + [H]", "bond_dissociation_enthalpy_kj_per_mol": 398.0}
{"substituent": "acetamido", "molecule": "CC(=O)NN1CCN(C(F)(F)F)CC1", "product": "CC(=O)NN1[CH]CN(C(F)(F)F)CC1 + [H]", "bond_dissociation_enthalpy_kj_per_mol": 398.5}
{"substituent": "cyclopropyl", "molecule": "FC(F)(F)N1CCN(C2CC2)CC1", "product": "FC(F)(F)N1C[CH]N(C2CC2)CC1 + [H]", "bond_dissociation_enthalpy_kj_per_mol": 400.0}
{"substituent": "methylsulfonyl", "molecule": "CS(=O)(=O)N1CCN(C(F)(F)F)CC1", "product": "CS(=O)(=O)N1[CH]CN(C(F)(F)F)CC1 + [H]", "bond_dissociation_enthalpy_kj_per_mol": 400.7}
{"substituent": "cyano", "molecule": "N#CN1CCN(C(F)(F)F)CC1", "product": "N#CN1[CH]CN(C(F)(F)F)CC1 + [H]", "bond_dissociation_enthalpy_kj_per_mol": 402.5}
{"substituent": "trifluoromethyl", "molecule": "FC(F)(F)N1CCN(C(F)(F)F)CC1", "product": "FC(F)(F)N1[CH]CN(C(F)(F)F)CC1 + [H]", "bond_dissociation_enthalpy_kj_per_mol": 404.4}
{"substituent": "hydroxy", "molecule": "ON1CCN(C(F)(F)F)CC1", "product": "ON1[CH]CN(C(F)(F)F)CC1 + [H]", "bond_dissociation_enthalpy_kj_per_mol": 404.8}

Deprotonation enthalpy

{"substituent": "formyl", "molecule": "O=CCS(=O)(=O)NCC(F)(F)F", "product": "O=C[CH-]S(=O)(=O)NCC(F)(F)F", "deprotonation_enthalpy_kj_per_mol": 1371.4}
{"substituent": "acetyl", "molecule": "CC(=O)CS(=O)(=O)NCC(F)(F)F", "product": "CC(=O)[CH-]S(=O)(=O)NCC(F)(F)F", "deprotonation_enthalpy_kj_per_mol": 1377.9}
{"substituent": "cyano", "molecule": "N#CCS(=O)(=O)NCC(F)(F)F", "product": "N#C[CH-]S(=O)(=O)NCC(F)(F)F", "deprotonation_enthalpy_kj_per_mol": 1385.1}
{"substituent": "methoxycarbonyl", "molecule": "COC(=O)CS(=O)(=O)NCC(F)(F)F", "product": "COC(=O)[CH-]S(=O)(=O)NCC(F)(F)F", "deprotonation_enthalpy_kj_per_mol": 1396.7}
{"substituent": "carbamoyl", "molecule": "NC(=O)CS(=O)(=O)NCC(F)(F)F", "product": "NC(=O)[CH-]S(=O)(=O)NCC(F)(F)F", "deprotonation_enthalpy_kj_per_mol": 1407.9}
{"substituent": "trifluoromethyl", "molecule": "O=S(=O)(CC(F)(F)F)NCC(F)(F)F", "product": "O=S(=O)([CH-]C(F)(F)F)NCC(F)(F)F", "deprotonation_enthalpy_kj_per_mol": 1423.0}
{"substituent": "ethynyl", "molecule": "C#CCS(=O)(=O)NCC(F)(F)F", "product": "C#C[CH-]S(=O)(=O)NCC(F)(F)F", "deprotonation_enthalpy_kj_per_mol": 1441.1}
{"substituent": "methylthio", "molecule": "CSCS(=O)(=O)NCC(F)(F)F", "product": "CS[CH-]S(=O)(=O)NCC(F)(F)F", "deprotonation_enthalpy_kj_per_mol": 1457.2}
{"substituent": "bromo", "molecule": "O=S(=O)(CBr)NCC(F)(F)F", "product": "O=S(=O)([CH-]Br)NCC(F)(F)F", "deprotonation_enthalpy_kj_per_mol": 1462.2}
{"substituent": "mercapto", "molecule": "O=S(=O)(CS)NCC(F)(F)F", "product": "O=S(=O)([CH-]S)NCC(F)(F)F", "deprotonation_enthalpy_kj_per_mol": 1468.7}
{"substituent": "acetamido", "molecule": "CC(=O)NCS(=O)(=O)NCC(F)(F)F", "product": "CC(=O)N[CH-]S(=O)(=O)NCC(F)(F)F", "deprotonation_enthalpy_kj_per_mol": 1480.5}
{"substituent": "acetoxy", "molecule": "CC(=O)OCS(=O)(=O)NCC(F)(F)F", "product": "CC(=O)O[CH-]S(=O)(=O)NCC(F)(F)F", "deprotonation_enthalpy_kj_per_mol": 1482.6}
{"substituent": "benzyl", "molecule": "O=S(=O)(CCc1ccccc1)NCC(F)(F)F", "product": "O=S(=O)([CH-]Cc1ccccc1)NCC(F)(F)F", "deprotonation_enthalpy_kj_per_mol": 1496.7}
{"substituent": "aminomethyl", "molecule": "NCCS(=O)(=O)NCC(F)(F)F", "product": "NC[CH-]S(=O)(=O)NCC(F)(F)F", "deprotonation_enthalpy_kj_per_mol": 1498.5}
{"substituent": "cyclopropyl", "molecule": "O=S(=O)(CC1CC1)NCC(F)(F)F", "product": "O=S(=O)([CH-]C1CC1)NCC(F)(F)F", "deprotonation_enthalpy_kj_per_mol": 1500.6}
{"substituent": "H", "molecule": "CS(=O)(=O)NCC(F)(F)F", "product": "[CH2-]S(=O)(=O)NCC(F)(F)F", "deprotonation_enthalpy_kj_per_mol": 1505.9}
{"substituent": "isopropyl", "molecule": "CC(C)CS(=O)(=O)NCC(F)(F)F", "product": "CC(C)[CH-]S(=O)(=O)NCC(F)(F)F", "deprotonation_enthalpy_kj_per_mol": 1511.1}
{"substituent": "methoxy", "molecule": "COCS(=O)(=O)NCC(F)(F)F", "product": "CO[CH-]S(=O)(=O)NCC(F)(F)F", "deprotonation_enthalpy_kj_per_mol": 1512.0}
{"substituent": "methyl", "molecule": "CCS(=O)(=O)NCC(F)(F)F", "product": "C[CH-]S(=O)(=O)NCC(F)(F)F", "deprotonation_enthalpy_kj_per_mol": 1514.4}
{"substituent": "hydroxy", "molecule": "O=S(=O)(CO)NCC(F)(F)F", "product": "O=S(=O)([CH-]O)NCC(F)(F)F", "deprotonation_enthalpy_kj_per_mol": 1518.9}